# Computed isomers of C8H10N2OS (gas phase, 298.15 K, ±2 kJ/mol)

isomer: relative enthalpy (kJ/mol)
O=Cc1nc(CN2CCC2)cs1: 214
CS[C@](N)(C#N)Cc1ccco1: 169
CC(=O)N[C@H]1N[C@H]1c1cccs1: 138
C=C[C@H]1CS[C@@](C#N)(C(N)=O)C1: 94
CC(=O)c1snc2c1CNCC2: 85
CC(=O)NC/N=C/c1cccs1: 80
O=C(Cc1ccncc1)NCS: 42
NCNC(=O)c1cccc(S)c1: 22
NCC(=O)Nc1cccc(S)c1: 22
CSc1ccc(NC(C)=O)nc1: 17
NC(=O)CNc1cccc(S)c1: 16
CSc1cccc(NC(C)=O)n1: 0